Enthalpies of homolysis (computed, isolated molecules, 298.15 K, some bonds left out, from a machine-learned potential, ±0.03 eV):

CS(=O)(=O)C(O)C1CCCCC1Oc1cncc(C(N)=O)c1

{"bond": "C-S", "radicals_formed": "[CH3] + NC(=O)c1cncc(OC2CCCCC2C(O)[S](=O)=O)c1", "enthalpy_of_homolysis_ev": 3.095}
{"bond": "C-S", "radicals_formed": "C[S](=O)=O + NC(=O)c1cncc(OC2CCCCC2[CH]O)c1", "enthalpy_of_homolysis_ev": 2.978}
{"bond": "C-O", "radicals_formed": "CS(=O)(=O)[CH]C1CCCCC1Oc1cncc(C(N)=O)c1 + [OH]", "enthalpy_of_homolysis_ev": 4.190}
{"bond": "C-C", "radicals_formed": "CS(=O)(=O)[CH]O + NC(=O)c1cncc(OC2[CH]CCCC2)c1", "enthalpy_of_homolysis_ev": 3.791}
{"bond": "C-O", "radicals_formed": "CS(=O)(=O)C(O)C1[CH]CCCC1 + NC(=O)c1cncc([O])c1", "enthalpy_of_homolysis_ev": 3.156}
{"bond": "C-O", "radicals_formed": "CS(=O)(=O)C(O)C1CCCCC1[O] + NC(=O)c1c[c]cnc1", "enthalpy_of_homolysis_ev": 4.494}
{"bond": "C-C", "radicals_formed": "CS(=O)(=O)C(O)C1CCCCC1Oc1c[c]cnc1 + N[C]=O", "enthalpy_of_homolysis_ev": 4.367}
{"bond": "C-N", "radicals_formed": "CS(=O)(=O)C(O)C1CCCCC1Oc1cncc([C]=O)c1 + [NH2]", "enthalpy_of_homolysis_ev": 4.316}
{"bond": "C-H", "radicals_formed": "[CH2]S(=O)(=O)C(O)C1CCCCC1Oc1cncc(C(N)=O)c1 + [H]", "enthalpy_of_homolysis_ev": 4.574}
{"bond": "C-H", "radicals_formed": "CS(=O)(=O)[C](O)C1CCCCC1Oc1cncc(C(N)=O)c1 + [H]", "enthalpy_of_homolysis_ev": 4.207}
{"bond": "C-H", "radicals_formed": "CS(=O)(=O)C(O)[C]1CCCCC1Oc1cncc(C(N)=O)c1 + [H]", "enthalpy_of_homolysis_ev": 4.227}
{"bond": "C-H", "radicals_formed": "CS(=O)(=O)C(O)C1[CH]CCCC1Oc1cncc(C(N)=O)c1 + [H]", "enthalpy_of_homolysis_ev": 4.337}
{"bond": "C-H", "radicals_formed": "CS(=O)(=O)C(O)C1C[CH]CCC1Oc1cncc(C(N)=O)c1 + [H]", "enthalpy_of_homolysis_ev": 4.352}
{"bond": "C-H", "radicals_formed": "CS(=O)(=O)C(O)C1CC[CH]CC1Oc1cncc(C(N)=O)c1 + [H]", "enthalpy_of_homolysis_ev": 4.352}
{"bond": "C-H", "radicals_formed": "CS(=O)(=O)C(O)C1CCC[CH]C1Oc1cncc(C(N)=O)c1 + [H]", "enthalpy_of_homolysis_ev": 4.372}
{"bond": "C-H", "radicals_formed": "CS(=O)(=O)C(O)C1CCCC[C]1Oc1cncc(C(N)=O)c1 + [H]", "enthalpy_of_homolysis_ev": 4.238}
{"bond": "C-H", "radicals_formed": "CS(=O)(=O)C(O)C1CCCCC1Oc1[c]ncc(C(N)=O)c1 + [H]", "enthalpy_of_homolysis_ev": 4.705}
{"bond": "C-H", "radicals_formed": "CS(=O)(=O)C(O)C1CCCCC1Oc1cn[c]c(C(N)=O)c1 + [H]", "enthalpy_of_homolysis_ev": 4.623}
{"bond": "N-H", "radicals_formed": "CS(=O)(=O)C(O)C1CCCCC1Oc1cncc(C([NH])=O)c1 + [H]", "enthalpy_of_homolysis_ev": 4.851}
{"bond": "C-H", "radicals_formed": "CS(=O)(=O)C(O)C1CCCCC1Oc1[c]c(C(N)=O)cnc1 + [H]", "enthalpy_of_homolysis_ev": 5.003}

O=CC1CCC(C(F)(F)F)C(F)C1

{"bond": "C-C", "radicals_formed": "[CH]=O + FC1C[CH]CCC1C(F)(F)F", "enthalpy_of_homolysis_ev": 3.565}
{"bond": "C-C", "radicals_formed": "O=CC1CC[CH]C(F)C1 + F[C](F)F", "enthalpy_of_homolysis_ev": 4.259}
{"bond": "C-F", "radicals_formed": "O=CC1CCC([C](F)F)C(F)C1 + [F]", "enthalpy_of_homolysis_ev": 5.492}
{"bond": "C-F", "radicals_formed": "O=CC1C[CH]C(C(F)(F)F)CC1 + [F]", "enthalpy_of_homolysis_ev": 4.893}
{"bond": "C-H", "radicals_formed": "O=[C]C1CCC(C(F)(F)F)C(F)C1 + [H]", "enthalpy_of_homolysis_ev": 3.863}
{"bond": "C-H", "radicals_formed": "O=C[C]1CCC(C(F)(F)F)C(F)C1 + [H]", "enthalpy_of_homolysis_ev": 3.811}
{"bond": "C-H", "radicals_formed": "O=CC1[CH]CC(C(F)(F)F)C(F)C1 + [H]", "enthalpy_of_homolysis_ev": 4.296}
{"bond": "C-H", "radicals_formed": "O=CC1C[CH]C(C(F)(F)F)C(F)C1 + [H]", "enthalpy_of_homolysis_ev": 4.335}
{"bond": "C-H", "radicals_formed": "O=CC1CC[C](C(F)(F)F)C(F)C1 + [H]", "enthalpy_of_homolysis_ev": 4.338}
{"bond": "C-H", "radicals_formed": "O=CC1CCC(C(F)(F)F)[C](F)C1 + [H]", "enthalpy_of_homolysis_ev": 4.308}
{"bond": "C-H", "radicals_formed": "O=CC1[CH]C(F)C(C(F)(F)F)CC1 + [H]", "enthalpy_of_homolysis_ev": 4.372}

CC(=O)NC1CCCC(C=O)N1

{"bond": "C-C", "radicals_formed": "[CH3] + O=[C]NC1CCCC(C=O)N1", "enthalpy_of_homolysis_ev": 3.808}
{"bond": "C-N", "radicals_formed": "C[C]=O + [NH]C1CCCC(C=O)N1", "enthalpy_of_homolysis_ev": 4.234}
{"bond": "C-N", "radicals_formed": "CC([NH])=O + O=CC1CCC[CH]N1", "enthalpy_of_homolysis_ev": 4.030}
{"bond": "C-C", "radicals_formed": "CC(=O)NC1CCC[CH]N1 + [CH]=O", "enthalpy_of_homolysis_ev": 3.325}
{"bond": "C-H", "radicals_formed": "[CH2]C(=O)NC1CCCC(C=O)N1 + [H]", "enthalpy_of_homolysis_ev": 4.267}
{"bond": "N-H", "radicals_formed": "CC(=O)[N]C1CCCC(C=O)N1 + [H]", "enthalpy_of_homolysis_ev": 4.715}
{"bond": "C-H", "radicals_formed": "CC(=O)N[C]1CCCC(C=O)N1 + [H]", "enthalpy_of_homolysis_ev": 3.885}
{"bond": "C-H", "radicals_formed": "CC(=O)NC1[CH]CCC(C=O)N1 + [H]", "enthalpy_of_homolysis_ev": 4.376}
{"bond": "C-H", "radicals_formed": "CC(=O)NC1C[CH]CC(C=O)N1 + [H]", "enthalpy_of_homolysis_ev": 4.299}
{"bond": "C-H", "radicals_formed": "CC(=O)NC1CC[CH]C(C=O)N1 + [H]", "enthalpy_of_homolysis_ev": 4.297}
{"bond": "C-H", "radicals_formed": "CC(=O)NC1CCCC([C]=O)N1 + [H]", "enthalpy_of_homolysis_ev": 3.868}
{"bond": "N-H", "radicals_formed": "CC(=O)NC1CCCC(C=O)[N]1 + [H]", "enthalpy_of_homolysis_ev": 4.118}

CC(=O)C1CCN(CO)C1

{"bond": "C-C", "radicals_formed": "[CH3] + O=[C]C1CCN(CO)C1", "enthalpy_of_homolysis_ev": 3.682}
{"bond": "C-C", "radicals_formed": "C[C]=O + OCN1C[CH]CC1", "enthalpy_of_homolysis_ev": 3.516}
{"bond": "C-N", "radicals_formed": "CC(=O)C1CC[N]C1 + [CH2]O", "enthalpy_of_homolysis_ev": 3.461}
{"bond": "C-O", "radicals_formed": "[CH2]N1CCC(C(C)=O)C1 + [OH]", "enthalpy_of_homolysis_ev": 3.934}
{"bond": "C-H", "radicals_formed": "[CH2]C(=O)C1CCN(CO)C1 + [H]", "enthalpy_of_homolysis_ev": 4.177}
{"bond": "C-H", "radicals_formed": "CC(=O)[C]1CCN(CO)C1 + [H]", "enthalpy_of_homolysis_ev": 3.803}
{"bond": "C-H", "radicals_formed": "CC(=O)C1[CH]CN(CO)C1 + [H]", "enthalpy_of_homolysis_ev": 4.261}
{"bond": "C-H", "radicals_formed": "CC(=O)C1C[CH]N(CO)C1 + [H]", "enthalpy_of_homolysis_ev": 3.985}
{"bond": "C-H", "radicals_formed": "CC(=O)C1CCN([CH]O)C1 + [H]", "enthalpy_of_homolysis_ev": 4.111}
{"bond": "O-H", "radicals_formed": "CC(=O)C1CCN(C[O])C1 + [H]", "enthalpy_of_homolysis_ev": 4.568}
{"bond": "C-H", "radicals_formed": "CC(=O)C1[CH]N(CO)CC1 + [H]", "enthalpy_of_homolysis_ev": 3.963}

O=C(CCc1ccccc1)c1cccc(Br)c1

{"bond": "C-C", "radicals_formed": "O=[C]c1cccc(Br)c1 + [CH2]Cc1ccccc1", "enthalpy_of_homolysis_ev": 3.727}
{"bond": "C-C", "radicals_formed": "[CH2]C(=O)c1cccc(Br)c1 + [CH2]c1ccccc1", "enthalpy_of_homolysis_ev": 3.163}
{"bond": "C-C", "radicals_formed": "[CH2]CC(=O)c1cccc(Br)c1 + [c]1ccccc1", "enthalpy_of_homolysis_ev": 4.485}
{"bond": "C-C", "radicals_formed": "O=[C]CCc1ccccc1 + Brc1c[c]ccc1", "enthalpy_of_homolysis_ev": 4.253}
{"bond": "C-Br", "radicals_formed": "O=C(CCc1ccccc1)c1c[c]ccc1 + [Br]", "enthalpy_of_homolysis_ev": 3.559}
{"bond": "C-H", "radicals_formed": "O=C([CH]Cc1ccccc1)c1cccc(Br)c1 + [H]", "enthalpy_of_homolysis_ev": 3.993}
{"bond": "C-H", "radicals_formed": "O=C(C[CH]c1ccccc1)c1cccc(Br)c1 + [H]", "enthalpy_of_homolysis_ev": 3.847}
{"bond": "C-H", "radicals_formed": "O=C(CCc1[c]cccc1)c1cccc(Br)c1 + [H]", "enthalpy_of_homolysis_ev": 4.876}
{"bond": "C-H", "radicals_formed": "O=C(CCc1c[c]ccc1)c1cccc(Br)c1 + [H]", "enthalpy_of_homolysis_ev": 4.888}
{"bond": "C-H", "radicals_formed": "O=C(CCc1cc[c]cc1)c1cccc(Br)c1 + [H]", "enthalpy_of_homolysis_ev": 4.905}
{"bond": "C-H", "radicals_formed": "O=C(CCc1ccccc1)c1[c]ccc(Br)c1 + [H]", "enthalpy_of_homolysis_ev": 4.898}
{"bond": "C-H", "radicals_formed": "O=C(CCc1ccccc1)c1c[c]cc(Br)c1 + [H]", "enthalpy_of_homolysis_ev": 4.889}
{"bond": "C-H", "radicals_formed": "O=C(CCc1ccccc1)c1cc[c]c(Br)c1 + [H]", "enthalpy_of_homolysis_ev": 4.947}
{"bond": "C-H", "radicals_formed": "O=C(CCc1ccccc1)c1[c]c(Br)ccc1 + [H]", "enthalpy_of_homolysis_ev": 4.872}

NCCCCCCF

{"bond": "C-N", "radicals_formed": "[NH2] + [CH2]CCCCCF", "enthalpy_of_homolysis_ev": 3.685}
{"bond": "C-C", "radicals_formed": "[CH2]N + [CH2]CCCCF", "enthalpy_of_homolysis_ev": 3.532}
{"bond": "C-C", "radicals_formed": "[CH2]CN + [CH2]CCCF", "enthalpy_of_homolysis_ev": 3.847}
{"bond": "C-C", "radicals_formed": "[CH2]CCN + [CH2]CCF", "enthalpy_of_homolysis_ev": 3.842}
{"bond": "C-C", "radicals_formed": "[CH2]CCCN + [CH2]CF", "enthalpy_of_homolysis_ev": 3.894}
{"bond": "C-C", "radicals_formed": "[CH2]CCCCN + [CH2]F", "enthalpy_of_homolysis_ev": 3.975}
{"bond": "C-F", "radicals_formed": "[CH2]CCCCCN + [F]", "enthalpy_of_homolysis_ev": 4.910}
{"bond": "N-H", "radicals_formed": "[NH]CCCCCCF + [H]", "enthalpy_of_homolysis_ev": 4.301}
{"bond": "C-H", "radicals_formed": "N[CH]CCCCCF + [H]", "enthalpy_of_homolysis_ev": 3.986}
{"bond": "C-H", "radicals_formed": "NC[CH]CCCCF + [H]", "enthalpy_of_homolysis_ev": 4.316}
{"bond": "C-H", "radicals_formed": "NCC[CH]CCCF + [H]", "enthalpy_of_homolysis_ev": 4.268}
{"bond": "C-H", "radicals_formed": "NCCC[CH]CCF + [H]", "enthalpy_of_homolysis_ev": 4.292}
{"bond": "C-H", "radicals_formed": "NCCCC[CH]CF + [H]", "enthalpy_of_homolysis_ev": 4.321}
{"bond": "C-H", "radicals_formed": "NCCCCC[CH]F + [H]", "enthalpy_of_homolysis_ev": 4.310}

C=C(C=Cc1ccc(F)cc1)OC(F)(F)F

{"bond": "C-C", "radicals_formed": "C=[C]OC(F)(F)F + [CH]=Cc1ccc(F)cc1", "enthalpy_of_homolysis_ev": 5.112}
{"bond": "C-C", "radicals_formed": "[CH]=CC(=C)OC(F)(F)F + Fc1cc[c]cc1", "enthalpy_of_homolysis_ev": 5.182}
{"bond": "C-F", "radicals_formed": "C=C(C=Cc1cc[c]cc1)OC(F)(F)F + [F]", "enthalpy_of_homolysis_ev": 5.493}
{"bond": "C-O", "radicals_formed": "C=[C]C=Cc1ccc(F)cc1 + [O]C(F)(F)F", "enthalpy_of_homolysis_ev": 4.156}
{"bond": "C-O", "radicals_formed": "C=C([O])C=Cc1ccc(F)cc1 + F[C](F)F", "enthalpy_of_homolysis_ev": 3.444}
{"bond": "C-F", "radicals_formed": "C=C(C=Cc1ccc(F)cc1)O[C](F)F + [F]", "enthalpy_of_homolysis_ev": 5.506}
{"bond": "C-H", "radicals_formed": "[CH]=C(C=Cc1ccc(F)cc1)OC(F)(F)F + [H]", "enthalpy_of_homolysis_ev": 4.976}
{"bond": "C-H", "radicals_formed": "C=C([C]=Cc1ccc(F)cc1)OC(F)(F)F + [H]", "enthalpy_of_homolysis_ev": 4.568}
{"bond": "C-H", "radicals_formed": "C=C(C=[C]c1ccc(F)cc1)OC(F)(F)F + [H]", "enthalpy_of_homolysis_ev": 4.586}
{"bond": "C-H", "radicals_formed": "C=C(C=Cc1[c]cc(F)cc1)OC(F)(F)F + [H]", "enthalpy_of_homolysis_ev": 4.920}
{"bond": "C-H", "radicals_formed": "C=C(C=Cc1c[c]c(F)cc1)OC(F)(F)F + [H]", "enthalpy_of_homolysis_ev": 5.003}

CC(=O)Nc1cccc(NC(=O)CC#N)c1

{"bond": "C-C", "radicals_formed": "[CH3] + N#CCC(=O)Nc1cccc(N[C]=O)c1", "enthalpy_of_homolysis_ev": 3.820}
{"bond": "C-N", "radicals_formed": "C[C]=O + N#CCC(=O)Nc1cccc([NH])c1", "enthalpy_of_homolysis_ev": 3.642}
{"bond": "C-N", "radicals_formed": "CC([NH])=O + N#CCC(=O)Nc1c[c]ccc1", "enthalpy_of_homolysis_ev": 4.791}
{"bond": "C-N", "radicals_formed": "CC(=O)Nc1c[c]ccc1 + N#CCC([NH])=O", "enthalpy_of_homolysis_ev": 4.943}
{"bond": "C-N", "radicals_formed": "CC(=O)Nc1cccc([NH])c1 + N#CC[C]=O", "enthalpy_of_homolysis_ev": 3.814}
{"bond": "C-C", "radicals_formed": "CC(=O)Nc1cccc(N[C]=O)c1 + [CH2]C#N", "enthalpy_of_homolysis_ev": 3.446}
{"bond": "C-C", "radicals_formed": "[CH2]C(=O)Nc1cccc(NC(C)=O)c1 + [C]#N", "enthalpy_of_homolysis_ev": 5.004}
{"bond": "C-H", "radicals_formed": "[CH2]C(=O)Nc1cccc(NC(=O)CC#N)c1 + [H]", "enthalpy_of_homolysis_ev": 4.246}
{"bond": "N-H", "radicals_formed": "CC(=O)[N]c1cccc(NC(=O)CC#N)c1 + [H]", "enthalpy_of_homolysis_ev": 4.238}
{"bond": "C-H", "radicals_formed": "CC(=O)Nc1[c]ccc(NC(=O)CC#N)c1 + [H]", "enthalpy_of_homolysis_ev": 4.946}
{"bond": "C-H", "radicals_formed": "CC(=O)Nc1c[c]cc(NC(=O)CC#N)c1 + [H]", "enthalpy_of_homolysis_ev": 4.902}
{"bond": "C-H", "radicals_formed": "CC(=O)Nc1cc[c]c(NC(=O)CC#N)c1 + [H]", "enthalpy_of_homolysis_ev": 4.954}
{"bond": "N-H", "radicals_formed": "CC(=O)Nc1cccc([N]C(=O)CC#N)c1 + [H]", "enthalpy_of_homolysis_ev": 4.263}
{"bond": "C-H", "radicals_formed": "CC(=O)Nc1cccc(NC(=O)[CH]C#N)c1 + [H]", "enthalpy_of_homolysis_ev": 3.949}
{"bond": "C-H", "radicals_formed": "CC(=O)Nc1[c]c(NC(=O)CC#N)ccc1 + [H]", "enthalpy_of_homolysis_ev": 4.921}